Reaction enthalpies from bond strengths, calculated (isolated molecules, 298.15 K, bond dissociation enthalpies in kJ/mol, from a machine-learned potential, ±2 kJ/mol):

CC(=O)Oc1ccccc1Cl + bromine (BrBr) -> hydrogen bromide (Br) + CC(=O)Oc1c(Cl)cccc1Br; broken H-C in CC(=O)Oc1ccccc1Cl 480.0, Br-Br in bromine (BrBr) 192.5; formed H-Br in hydrogen bromide (Br) 364.7, C-Br in CC(=O)Oc1c(Cl)cccc1Br 345.7; ΔH 672.5 - 710.4 = -37.9 kJ/mol

COc1ccc(CC(=O)C(O)Cl)cc1 + chloromethane (CCl) -> CCC(=O)C(O)Cl + COc1ccc(Cl)cc1; broken C-C in COc1ccc(CC(=O)C(O)Cl)cc1 411.7, C-Cl in chloromethane (CCl) 349.7; formed C-C in CCC(=O)C(O)Cl 353.6, C-Cl in COc1ccc(Cl)cc1 408.1; ΔH 761.4 - 761.7 = -0.3 kJ/mol